Effects of one substituent (calculated, isolated molecules, 298.15 K, ±2 kJ/mol)

**Addition of methanol to the carbonyl group with CO**

| substituent | molecule | product | reaction enthalpy (kJ/mol) |
| --- | --- | --- | --- |
| nitro | O=C(C[N+](=O)[O-])CC(F)(F)F | COC(O)(C[N+](=O)[O-])CC(F)(F)F | -60.6 |
| carbamoyl | NC(=O)CC(=O)CC(F)(F)F | COC(O)(CC(N)=O)CC(F)(F)F | -58.9 |
| methylsulfonyl | CS(=O)(=O)CC(=O)CC(F)(F)F | COC(O)(CC(F)(F)F)CS(C)(=O)=O | -57.1 |
| cyano | N#CCC(=O)CC(F)(F)F | COC(O)(CC#N)CC(F)(F)F | -53.0 |
| chloro | O=C(CCl)CC(F)(F)F | COC(O)(CCl)CC(F)(F)F | -52.7 |
| dimethylamino | CN(C)CC(=O)CC(F)(F)F | COC(O)(CN(C)C)CC(F)(F)F | -52.4 |
| methoxycarbonyl | COC(=O)CC(=O)CC(F)(F)F | COC(=O)CC(O)(CC(F)(F)F)OC | -51.4 |
| bromo | O=C(CBr)CC(F)(F)F | COC(O)(CBr)CC(F)(F)F | -50.9 |
| aminomethyl | NCCC(=O)CC(F)(F)F | COC(O)(CCN)CC(F)(F)F | -49.9 |
| fluoro | O=C(CF)CC(F)(F)F | COC(O)(CF)CC(F)(F)F | -49.6 |
| methoxy | COCC(=O)CC(F)(F)F | COCC(O)(CC(F)(F)F)OC | -47.1 |
| acetoxy | CC(=O)OCC(=O)CC(F)(F)F | COC(O)(COC(C)=O)CC(F)(F)F | -45.6 |
| vinyl | C=CCC(=O)CC(F)(F)F | C=CCC(O)(CC(F)(F)F)OC | -45.5 |
| amino | NCC(=O)CC(F)(F)F | COC(O)(CN)CC(F)(F)F | -41.6 |
| hydroperoxy | O=C(COO)CC(F)(F)F | COC(O)(COO)CC(F)(F)F | -41.1 |
| phenyl | O=C(Cc1ccccc1)CC(F)(F)F | COC(O)(Cc1ccccc1)CC(F)(F)F | -39.9 |
| sulfooxy | O=C(COS(=O)(=O)O)CC(F)(F)F | COC(O)(COS(=O)(=O)O)CC(F)(F)F | -37.5 |
| ethyl | CCCC(=O)CC(F)(F)F | CCCC(O)(CC(F)(F)F)OC | -37.2 |
| hydroxymethyl | O=C(CCO)CC(F)(F)F | COC(O)(CCO)CC(F)(F)F | -34.3 |
| tert-butyl | CC(C)(C)CC(=O)CC(F)(F)F | COC(O)(CC(C)(C)C)CC(F)(F)F | -24.9 |

**Bond dissociation enthalpy**

| substituent | molecule | product | bond dissociation enthalpy (kJ/mol) |
| --- | --- | --- | --- |
| dimethylamino | C=CCOC(C=C)N(C)C | C=C[CH]OC(C=C)N(C)C + [H] | 333.2 |
| H | C=CCOCC=C | C=C[CH]OCC=C + [H] | 336.2 |
| dimethylphosphino | C=CCOC(C=C)P(C)C | C=C[CH]OC(C=C)P(C)C + [H] | 336.2 |
| cyclopropyl | C=CCOC(C=C)C1CC1 | C=C[CH]OC(C=C)C1CC1 + [H] | 336.7 |
| silyl | C=CCOC([SiH3])C=C | C=C[CH]OC([SiH3])C=C + [H] | 337.0 |
| propargyl | C#CCC(C=C)OCC=C | C#CCC(C=C)O[CH]C=C + [H] | 337.9 |
| vinyl | C=CCOC(C=C)C=C | C=C[CH]OC(C=C)C=C + [H] | 338.3 |
| hydroxymethyl | C=CCOC(C=C)CO | C=C[CH]OC(C=C)CO + [H] | 338.4 |
| allyl | C=CCOC(C=C)CC=C | C=C[CH]OC(C=C)CC=C + [H] | 338.6 |
| phenyl | C=CCOC(C=C)c1ccccc1 | C=C[CH]OC(C=C)c1ccccc1 + [H] | 338.6 |
| propynyl | C=CCOC(C#CC)C=C | C=C[CH]OC(C#CC)C=C + [H] | 338.9 |
| carbamoyl | C=CCOC(C=C)C(N)=O | C=C[CH]OC(C=C)C(N)=O + [H] | 339.1 |
| 4-pyridyl | C=CCOC(C=C)c1ccncc1 | C=C[CH]OC(C=C)c1ccncc1 + [H] | 339.2 |
| 4-aminophenyl | C=CCOC(C=C)c1ccc(N)cc1 | C=C[CH]OC(C=C)c1ccc(N)cc1 + [H] | 339.6 |
| 4-chlorophenyl | C=CCOC(C=C)c1ccc(Cl)cc1 | C=C[CH]OC(C=C)c1ccc(Cl)cc1 + [H] | 340.0 |
| 4-methoxyphenyl | C=CCOC(C=C)c1ccc(OC)cc1 | C=C[CH]OC(C=C)c1ccc(OC)cc1 + [H] | 340.1 |
| acetamido | C=CCOC(C=C)NC(C)=O | C=C[CH]OC(C=C)NC(C)=O + [H] | 340.5 |
| dihydroxyboryl | C=CCOC(C=C)B(O)O | C=C[CH]OC(C=C)B(O)O + [H] | 341.2 |
| cyanomethyl | C=CCOC(C=C)CC#N | C=C[CH]OC(C=C)CC#N + [H] | 343.3 |
| mercapto | C=CCOC(S)C=C | C=C[CH]OC(S)C=C + [H] | 348.1 |

**Hydrogenation of the C=O bond with [H][H]**

| substituent | molecule | product | reaction enthalpy (kJ/mol) |
| --- | --- | --- | --- |
| 4-chlorophenyl | O=CC(Cl)Cc1ccc(Cl)cc1 | OCC(Cl)Cc1ccc(Cl)cc1 | -91.4 |
| 4-cyanophenyl | N#Cc1ccc(CC(Cl)C=O)cc1 | N#Cc1ccc(CC(Cl)CO)cc1 | -91.0 |
| propynyl | CC#CCC(Cl)C=O | CC#CCC(Cl)CO | -90.4 |
| H | CC(Cl)C=O | CC(Cl)CO | -87.6 |
| chloromethyl | O=CC(Cl)CCCl | OCC(Cl)CCCl | -87.2 |
| amino | NCC(Cl)C=O | NCC(Cl)CO | -86.8 |
| tert-butyl | CC(C)(C)CC(Cl)C=O | CC(C)(C)CC(Cl)CO | -85.8 |
| hydroxy | O=CC(Cl)CO | OCC(Cl)CO | -83.4 |